Bond lengths and angles (computed, isolated molecules, atoms numbered as in the SMILES, hydrogens last)

N/C(O)=C/C(=O)CCCl

bond: length (Å)
N1-C2: 1.345
C2-O3: 1.306
C2=C4: 1.389
C4-C5: 1.409
C5=O6: 1.258
C5-C7: 1.511
C7-C8: 1.513
C8-Cl9: 1.790
N1-H10: 1.001
N1-H11: 1.003
O3-H12: 1.028
C4-H13: 1.077
C7-H14: 1.093
C7-H15: 1.089
C8-H16: 1.085
C8-H17: 1.085

angle: value (degrees)
N1-C2-O3: 114.7
N1-C2-C4: 123.8
O3-C2-C4: 121.5
C2-C4-C5: 118.2
C4-C5-O6: 122.9
C4-C5-C7: 119.6
O6-C5-C7: 117.5
C5-C7-C8: 111.5
C7-C8-Cl9: 110.8

CC(=O)n1nnnc1/N=N/c1ccccc1

bond: length (Å)
C1-C2: 1.494
C2=O3: 1.197
C2-N4: 1.433
N4:N5: 1.358
N5:N6: 1.281
N6:N7: 1.366
N7:C8: 1.308
C8-N9: 1.400
N9=N10: 1.253
N10-C11: 1.419
C11:C12: 1.397
C12:C13: 1.385
C13:C14: 1.396
C14:C15: 1.390
C15:C16: 1.390
C8:N4: 1.357
C16:C11: 1.391
C1-H17: 1.087
C1-H18: 1.088
C1-H19: 1.084
C12-H20: 1.080
C13-H21: 1.080
C14-H22: 1.081
C15-H23: 1.080
C16-H24: 1.080

angle: value (degrees)
C1-C2-O3: 126.5
C1-C2-N4: 114.3
O3-C2-N4: 119.2
C2-N4-N5: 122.1
C2-N4-C8: 130.6
N5-N4-C8: 107.2
N4-N5-N6: 106.6
N5-N6-N7: 111.6
N6-N7-C8: 105.4
N7-C8-N9: 128.0
N7-C8-N4: 109.2
N9-C8-N4: 122.3
C8-N9-N10: 112.1
N9-N10-C11: 113.8

CCCSSCCC

bond: length (Å)
C1-C2: 1.523
C2-C3: 1.518
C3-S4: 1.818
S4-S5: 2.033
S5-C6: 1.819
C6-C7: 1.520
C7-C8: 1.521
C1-H9: 1.089
C1-H10: 1.090
C1-H11: 1.090
C2-H12: 1.091
C2-H13: 1.091
C3-H14: 1.090
C3-H15: 1.093
C6-H16: 1.089
C6-H17: 1.093
C7-H18: 1.093
C7-H19: 1.092
C8-H20: 1.091
C8-H21: 1.089
C8-H22: 1.090

angle: value (degrees)
C1-C2-C3: 111.4
C2-C3-S4: 114.0
C3-S4-S5: 103.8
S4-S5-C6: 103.2
S5-C6-C7: 115.3
C6-C7-C8: 113.7

N#CCCOC(=O)OCCF

bond: length (Å)
N1#C2: 1.156
C2-C3: 1.461
C3-C4: 1.524
C4-O5: 1.430
O5-C6: 1.334
C6=O7: 1.205
C6-O8: 1.328
O8-C9: 1.435
C9-C10: 1.503
C10-F11: 1.383
C3-H12: 1.088
C3-H13: 1.089
C4-H14: 1.087
C4-H15: 1.085
C9-H16: 1.086
C9-H17: 1.088
C10-H18: 1.090
C10-H19: 1.088

angle: value (degrees)
N1-C2-C3: 178.1
C2-C3-C4: 110.3
C3-C4-O5: 110.2
C4-O5-C6: 114.7
O5-C6-O7: 125.7
O5-C6-O8: 108.0
O7-C6-O8: 126.3
C6-O8-C9: 114.6
O8-C9-C10: 111.9
C9-C10-F11: 109.9

CCN(c1cc(OC)ncc1S)[C@](C)(CO)Nc1cnn[nH]1

bond: length (Å)
C1-C2: 1.519
C2-N3: 1.473
N3-C4: 1.426
C4:C5: 1.384
C5:C6: 1.401
C6-O7: 1.342
O7-C8: 1.428
C6:N9: 1.321
N9:C10: 1.340
C10:C11: 1.387
C11-S12: 1.773
N3-C13: 1.493
C13-C14: 1.526
C13-C15: 1.530
C15-O16: 1.422
C13-N17: 1.445
N17-C18: 1.393
C18:C19: 1.376
C19:N20: 1.360
N20:N21: 1.301
N21:N22: 1.348
C11:C4: 1.412
N22:C18: 1.351
C1-H23: 1.089
C1-H24: 1.089
C1-H25: 1.090
C2-H26: 1.092
C2-H27: 1.087
C5-H28: 1.080
C8-H29: 1.087
C8-H30: 1.084
C8-H31: 1.087
C10-H32: 1.082
S12-H33: 1.340
C14-H34: 1.088
C14-H35: 1.089
C14-H36: 1.087
C15-H37: 1.091
C15-H38: 1.091
O16-H39: 0.958
N17-H40: 1.008
C19-H41: 1.074
N22-H42: 1.013

angle: value (degrees)
C1-C2-N3: 110.5
C2-N3-C4: 111.7
C2-N3-C13: 117.3
C4-N3-C13: 115.4
N3-C4-C5: 121.4
N3-C4-C11: 120.9
C5-C4-C11: 117.7
C4-C5-C6: 119.0
C5-C6-O7: 116.4
C5-C6-N9: 124.0
O7-C6-N9: 119.6
C6-O7-C8: 116.2
C6-N9-C10: 116.8
N9-C10-C11: 124.4